Geometry and vibrations (calculated, isolated molecules, Å, at the energy minimum):

**CC(=O)N[C@H]1CC[C@H](S(C)(=O)=O)[C@@H](N)C1, C9H18N2O3S**

33
C9H18N2O3S
O -2.8804 0.1483 -1.4497
S -1.9259 1.0383 -2.0494
C 1.4235 -1.3325 2.6428
H 2.0601 0.2101 -2.0924
H -1.6605 3.3888 -2.0081
C -0.3472 1.1948 0.2604
H 0.2719 1.6083 -1.7698
C -2.4343 2.6939 -1.6937
H -0.8825 0.3480 2.1695
H -0.0712 -0.7815 -2.5751
C -0.9669 0.0944 1.1133
O 0.5836 -1.5913 3.4905
H 2.0817 -1.3553 -1.6823
C -0.3234 -1.6029 -0.6122
H 3.5242 -1.0896 2.1217
H -1.3667 -1.7799 -0.8709
H -2.6647 2.7958 -0.6382
H 0.6942 1.3338 0.5571
H -0.8412 2.1497 0.4399
C -0.3349 0.8718 -1.2351
N 1.1195 -1.1966 1.3283
O -1.6788 0.9610 -3.4621
C -0.2599 -1.2376 0.8675
H 3.1936 -1.9546 3.6399
N 1.6906 -0.4562 -1.4245
H -3.3324 2.8393 -2.2898
C 0.2236 -0.5283 -1.5530
C 2.8786 -1.1377 2.9961
H 1.8121 -0.8591 0.6780
H -2.0250 -0.0183 0.8764
H 2.9753 -0.2122 3.5612
H -0.7583 -2.0094 1.4520
H 0.2218 -2.5332 -0.7885

Vibrational wavenumbers, cm⁻¹: 33, 46, 63, 67, 91, 128, 166, 173, 200, 226, 235, 272, 303, 321, 334, 343, 368, 400, 406, 448, 503, 509, 558, 587, 603, 620, 699, 711, 768, 771, 820, 847, 874, 894, 959, 967, 976, 991, 996, 1008, 1033, 1047, 1060, 1060, 1087, 1136, 1147, 1154, 1179, 1211, 1232, 1274, 1298, 1309, 1330, 1350, 1355, 1364, 1370, 1376, 1396, 1403, 1412, 1417, 1433, 1460, 1464, 1480, 1481, 1495, 1496, 1502, 1553, 1655, 1737, 3026, 3038, 3044, 3053, 3054, 3062, 3064, 3092, 3093, 3110, 3116, 3134, 3151, 3166, 3182, 3480, 3562, 3576
Zero-point energy: 7.690 eV
Entropy at 298.15 K (vibrations below 60 cm^-1 counted as 60): 529.8 J/(mol K)
Rotational constants (GHz): 1.216, 0.300, 0.280

**CC(=O)N[C@H]1CC[C@@H](S(C)(=O)=O)[C@H](N)C1, C9H18N2O3S**

33
C9H18N2O3S
C 1.3370 0.4529 4.1065
H -2.6170 0.3452 1.4190
H 2.3450 0.6097 3.7249
H -1.1267 -0.4879 -1.9358
N -0.1575 -0.0546 2.2627
C -0.8713 -0.9158 1.3319
H 0.7490 -0.2917 -3.9090
H 1.4142 0.0537 5.1130
C 0.6157 -0.4589 -0.6688
H 0.8205 1.4105 4.1278
H -0.4730 -2.2677 -0.2920
C -1.9910 -0.1296 0.6620
H -0.9091 1.6992 0.1894
N 1.4951 -1.0915 -1.6517
H -2.2956 1.4084 -0.8285
H -0.8732 0.3093 -4.3889
C -0.5594 0.2440 -1.3524
C -1.4692 0.9127 -0.3245
H 2.0161 -1.8362 -1.2077
H -1.2907 -1.7326 1.9194
H 0.8902 -2.0136 0.7964
S 0.0012 1.4736 -2.5438
O 1.3230 1.8955 -2.1601
H 2.1738 -0.4137 -1.9770
O -1.0335 2.4574 -2.7007
C 0.6413 -0.5647 3.2363
H 1.1465 0.2998 -0.0845
O 0.7993 -1.7658 3.3782
C 0.1262 0.5844 -4.0639
C 0.0681 -1.5119 0.2844
H 0.5790 1.2761 -4.7708
H -0.2507 0.9418 2.1857
H -2.6231 -0.8382 0.1224

Vibrational wavenumbers, cm⁻¹: 36, 50, 54, 58, 83, 148, 164, 180, 194, 214, 231, 281, 291, 309, 333, 340, 364, 372, 392, 439, 451, 482, 488, 521, 550, 606, 638, 698, 766, 775, 820, 871, 904, 920, 945, 968, 974, 984, 994, 1012, 1044, 1059, 1060, 1087, 1093, 1135, 1153, 1177, 1194, 1231, 1240, 1251, 1272, 1305, 1311, 1342, 1350, 1356, 1363, 1384, 1387, 1388, 1407, 1413, 1423, 1457, 1477, 1477, 1487, 1496, 1498, 1504, 1545, 1658, 1743, 3014, 3031, 3034, 3041, 3046, 3055, 3060, 3078, 3089, 3094, 3119, 3130, 3162, 3168, 3179, 3497, 3581, 3652
Zero-point energy: 7.668 eV
Entropy at 298.15 K (vibrations below 60 cm^-1 counted as 60): 536.1 J/(mol K)
Rotational constants (GHz): 1.074, 0.290, 0.280

**CC(=O)N[C@H]1CC[C@@H](S(C)(=O)=O)[C@@H](N)C1, C9H18N2O3S**

33
C9H18N2O3S
C 1.3098 0.8149 0.8658
C 1.1144 1.2707 -0.5799
N 1.5049 0.2188 -1.5014
O -2.2630 -2.0990 0.9682
H -0.4455 1.9748 -1.8712
H 2.9497 -0.4877 -4.2958
O -3.6560 -0.1023 1.4468
H 1.2043 1.6867 1.5158
H -2.9717 -1.6183 3.6808
C -0.3300 1.7127 -0.8203
H 1.4118 -1.9326 0.9687
C -1.3256 0.6282 -0.4218
H -0.5255 2.6167 -0.2364
N 0.5685 -1.5067 0.6070
C 0.3094 -0.2532 1.3220
H 1.7721 2.1157 -0.7800
H 2.3243 0.4339 0.9989
C -2.1306 -1.0267 3.3263
S -2.4198 -0.8123 1.5951
H 0.4236 -0.3687 2.4073
C 1.8440 0.5109 -2.7819
C 2.0777 -0.6812 -3.6776
H 2.2162 -1.6050 -3.1202
H -1.1872 -0.2627 -1.0354
H -2.1223 -0.0564 3.8151
H -2.3484 0.9730 -0.5641
C -1.1059 0.2718 1.0485
H -0.1948 -2.1614 0.7326
H -1.2529 1.1714 1.6544
H 1.2825 -0.7265 -1.2260
H -1.2005 -1.5649 3.4835
O 1.9489 1.6579 -3.1888
H 1.2176 -0.7924 -4.3362

Vibrational wavenumbers, cm⁻¹: 37, 40, 63, 75, 108, 137, 167, 179, 210, 218, 255, 285, 289, 308, 329, 353, 360, 396, 412, 448, 506, 513, 545, 594, 616, 627, 692, 728, 770, 794, 829, 858, 867, 916, 946, 963, 969, 976, 994, 1008, 1033, 1043, 1060, 1066, 1096, 1113, 1161, 1176, 1177, 1223, 1248, 1262, 1282, 1305, 1316, 1349, 1358, 1363, 1368, 1374, 1380, 1394, 1405, 1410, 1428, 1462, 1464, 1478, 1480, 1494, 1495, 1504, 1549, 1657, 1735, 2974, 3029, 3035, 3039, 3055, 3062, 3067, 3083, 3086, 3105, 3119, 3133, 3156, 3166, 3176, 3487, 3559, 3579
Zero-point energy: 7.687 eV
Entropy at 298.15 K (vibrations below 60 cm^-1 counted as 60): 526.4 J/(mol K)
Rotational constants (GHz): 1.181, 0.284, 0.282